## Calculated conformers of CC[C@H](N)C(=O)NCc1ccc(C)cc1 (gas phase, atoms numbered as in the SMILES, hydrogens last, ±0.4 kJ/mol)

{"conformer": "1", "shape": "C1-C2-C3-N4 -67°; C2-C3-N4-H22 44°; C2-C3-C5-O6 -72°; C3-C5-N7-C8 -172°; C5-N7-C8-C9 93°", "energy_above_the_lowest_kj_per_mol": 0.0}
{"conformer": "2", "shape": "C1-C2-C3-N4 62°; C2-C3-N4-H22 -40°; C2-C3-C5-O6 -38°; C3-C5-N7-C8 -177°; C5-N7-C8-C9 91°; hydrogen bond N7-H···N4 2.12 Å", "energy_above_the_lowest_kj_per_mol": 0.3}
{"conformer": "3", "shape": "C1-C2-C3-N4 -175°; C2-C3-N4-H22 48°; C2-C3-C5-O6 -84°; C3-C5-N7-C8 -170°; C5-N7-C8-C9 88°", "energy_above_the_lowest_kj_per_mol": 0.8}
{"conformer": "4", "shape": "C1-C2-C3-N4 -63°; C2-C3-N4-H22 -38°; C2-C3-C5-O6 -41°; C3-C5-N7-C8 -178°; C5-N7-C8-C9 92°; hydrogen bond N7-H···N4 2.12 Å", "energy_above_the_lowest_kj_per_mol": 1.2}
{"conformer": "5", "shape": "C1-C2-C3-N4 -180°; C2-C3-N4-H22 46°; C2-C3-C5-O6 -87°; C3-C5-N7-C8 178°; C5-N7-C8-C9 -91°", "energy_above_the_lowest_kj_per_mol": 1.4}